## Isomers (calculated, gas phase, 298.15 K)

### C10H13F2N7O2 (±0.04 eV)

isomer	enthalpy above the lowest of these (eV)
O=C(CCc1nnn(C(F)F)n1)[C@@]1(/C=N/O)C[C@H]2N[C@H]2N1	1.311
OCC[C@@H](C[C@@H](Oc1nnn[nH]1)C(F)F)c1nccnn1	0.000

### C16H25NO4 (±0.04 eV)

isomer	enthalpy above the lowest of these (eV)
C#C[C@@H]1C[C@]23OCCCC[C@@]2(OCC)O[C@@H]3N[C@@H]1OCC	2.648
Cc1cc(CC(C)(C)CO[C@@H]2CC[C@H]3OCN[C@H]3O2)co1	0.579
COC(=O)[C@@]1(C(=O)C[C@@H]2CCNCO2)CCCC[C@H]2C[C@H]21	0.492
CC(=O)N([C@@H]1C[C@@H]2O[C@@H]2C1)[C@@H](O)[C@@H]1CC[C@H]2OCC[C@@H]2C1	0.349
CO[C@@]1(C(=O)O)CCC[C@@H]1C[C@@]1(C(N)=O)C[C@H]2[C@H](C)C[C@H]21	0.000

### C8H11NO4 (±0.01 eV)

isomer	enthalpy above the lowest of these (eV)
CC(=O)C/C=C/C(=O)OCC(N)=O	0.071
CC(=O)C/C=C\C(=O)OCC(N)=O	0.000

### C9H15NO (±0.02 eV)

isomer	enthalpy above the lowest of these (eV)
CC(=O)NCC#CCC(C)C	0.405
CC(C)(C)CC#CCC(N)=O	0.000

### C7H10O2 (±0.008 eV)

isomer	enthalpy above the lowest of these (eV)
C=CCO/C=C\C(C)=O	0.096
C=CCO/C=C/C(C)=O	0.000

### C14H19P (±0.011 eV)

isomer	enthalpy above the lowest of these (eV)
CP(C)/C=C\[C@@H]1C[C@@H]1Cc1ccccc1	0.066
CP(C)/C=C/[C@@H]1C[C@@H]1Cc1ccccc1	0.042
CP(C)/C=C/[C@@H]1C[C@H]1Cc1ccccc1	0.016
CP(C)/C=C\[C@@H]1C[C@H]1Cc1ccccc1	0.000